Bond lengths and angles, computed (isolated molecules, atoms numbered as in the SMILES, hydrogens last)

OCC(O)(O)CO:

| bond | length (Å) |
| --- | --- |
| O1-C2 | 1.416 |
| C2-C3 | 1.516 |
| C3-O4 | 1.407 |
| C3-O5 | 1.407 |
| C3-C6 | 1.516 |
| C6-O7 | 1.416 |
| O1-H8 | 0.961 |
| C2-H9 | 1.092 |
| C2-H10 | 1.087 |
| O4-H11 | 0.963 |
| O5-H12 | 0.963 |
| C6-H13 | 1.087 |
| C6-H14 | 1.092 |
| O7-H15 | 0.961 |

| angle | value (degrees) |
| --- | --- |
| O1-C2-C3 | 109.6 |
| C2-C3-O4 | 105.5 |
| C2-C3-O5 | 110.5 |
| C2-C3-C6 | 114.0 |
| O4-C3-O5 | 110.9 |
| O4-C3-C6 | 110.5 |
| O5-C3-C6 | 105.5 |
| C3-C6-O7 | 109.5 |

Oc1cccc(COc2ccccc2)c1:

| bond | length (Å) |
| --- | --- |
| O1-C2 | 1.363 |
| C2:C3 | 1.391 |
| C3:C4 | 1.387 |
| C4:C5 | 1.391 |
| C5:C6 | 1.391 |
| C6-C7 | 1.508 |
| C7-O8 | 1.415 |
| O8-C9 | 1.366 |
| C9:C10 | 1.395 |
| C10:C11 | 1.385 |
| C11:C12 | 1.394 |
| C12:C13 | 1.387 |
| C13:C14 | 1.394 |
| C6:C15 | 1.391 |
| C15:C2 | 1.390 |
| C14:C9 | 1.392 |
| O1-H16 | 0.959 |
| C3-H17 | 1.080 |
| C4-H18 | 1.081 |
| C5-H19 | 1.082 |
| C7-H20 | 1.089 |
| C7-H21 | 1.093 |
| C10-H22 | 1.080 |
| C11-H23 | 1.081 |
| C12-H24 | 1.080 |
| C13-H25 | 1.081 |
| C14-H26 | 1.079 |
| C15-H27 | 1.083 |

| angle | value (degrees) |
| --- | --- |
| O1-C2-C3 | 117.2 |
| O1-C2-C15 | 122.2 |
| C3-C2-C15 | 120.6 |
| C2-C3-C4 | 119.2 |
| C3-C4-C5 | 120.7 |
| C4-C5-C6 | 119.8 |
| C5-C6-C7 | 119.7 |
| C5-C6-C15 | 119.9 |
| C7-C6-C15 | 120.4 |
| C6-C7-O8 | 113.9 |
| C7-O8-C9 | 117.5 |
| O8-C9-C10 | 115.3 |
| O8-C9-C14 | 124.5 |
| C10-C9-C14 | 120.2 |

FC(F)(F)[C@@H]1C=CC1:

| bond | length (Å) |
| --- | --- |
| F1-C2 | 1.337 |
| C2-F3 | 1.340 |
| C2-F4 | 1.341 |
| C2-C5 | 1.501 |
| C5-C6 | 1.514 |
| C6=C7 | 1.339 |
| C7-C8 | 1.514 |
| C8-C5 | 1.561 |
| C5-H9 | 1.089 |
| C6-H10 | 1.079 |
| C7-H11 | 1.080 |
| C8-H12 | 1.088 |
| C8-H13 | 1.088 |

| angle | value (degrees) |
| --- | --- |
| F1-C2-F3 | 107.1 |
| F1-C2-F4 | 107.1 |
| F1-C2-C5 | 112.7 |
| F3-C2-F4 | 107.2 |
| F3-C2-C5 | 111.4 |
| F4-C2-C5 | 111.2 |
| C2-C5-C6 | 116.4 |
| C2-C5-C8 | 115.6 |
| C6-C5-C8 | 86.2 |
| C5-C6-C7 | 93.8 |
| C6-C7-C8 | 94.6 |
| C7-C8-C5 | 85.4 |

COc1ccc([C@@H](O)/C=C\F)cc1:

| bond | length (Å) |
| --- | --- |
| C1-O2 | 1.414 |
| O2-C3 | 1.360 |
| C3:C4 | 1.397 |
| C4:C5 | 1.382 |
| C5:C6 | 1.397 |
| C6-C7 | 1.508 |
| C7-O8 | 1.424 |
| C7-C9 | 1.501 |
| C9=C10 | 1.325 |
| C10-F11 | 1.346 |
| C6:C12 | 1.386 |
| C12:C13 | 1.396 |
| C13:C3 | 1.390 |
| C1-H14 | 1.091 |
| C1-H15 | 1.091 |
| C1-H16 | 1.085 |
| C4-H17 | 1.080 |
| C5-H18 | 1.083 |
| C7-H19 | 1.092 |
| O8-H20 | 0.959 |
| C9-H21 | 1.082 |
| C10-H22 | 1.079 |
| C12-H23 | 1.080 |
| C13-H24 | 1.079 |

| angle | value (degrees) |
| --- | --- |
| C1-O2-C3 | 116.8 |
| O2-C3-C4 | 115.7 |
| O2-C3-C13 | 124.5 |
| C4-C3-C13 | 119.8 |
| C3-C4-C5 | 119.9 |
| C4-C5-C6 | 120.9 |
| C5-C6-C7 | 119.4 |
| C5-C6-C12 | 118.8 |
| C7-C6-C12 | 121.8 |
| C6-C7-O8 | 108.3 |
| C6-C7-C9 | 110.7 |
| O8-C7-C9 | 110.1 |
| C7-C9-C10 | 125.1 |
| C9-C10-F11 | 122.0 |

O=Cc1cnc(C(=O)O)cn1:

| bond | length (Å) |
| --- | --- |
| O1=C2 | 1.207 |
| C2-C3 | 1.490 |
| C3:C4 | 1.394 |
| C4:N5 | 1.330 |
| N5:C6 | 1.334 |
| C6-C7 | 1.503 |
| C7=O8 | 1.199 |
| C7-O9 | 1.333 |
| C6:C10 | 1.392 |
| C10:N11 | 1.331 |
| N11:C3 | 1.335 |
| C2-H12 | 1.100 |
| C4-H13 | 1.080 |
| O9-H14 | 0.972 |
| C10-H15 | 1.080 |

| angle | value (degrees) |
| --- | --- |
| O1-C2-C3 | 122.7 |
| C2-C3-C4 | 121.0 |
| C2-C3-N11 | 116.4 |
| C4-C3-N11 | 122.6 |
| C3-C4-N5 | 120.9 |
| C4-N5-C6 | 116.6 |
| N5-C6-C7 | 116.7 |
| N5-C6-C10 | 122.5 |
| C7-C6-C10 | 120.8 |
| C6-C7-O8 | 122.5 |
| C6-C7-O9 | 114.1 |
| O8-C7-O9 | 123.5 |
| C6-C10-N11 | 121.1 |
| C10-N11-C3 | 116.3 |

CC(=O)[C@@H]1C[C@@H]([C@H](C)c2cn[nH]c2)[C@H](CC(=O)c2cnnnc2)S1:

| bond | length (Å) |
| --- | --- |
| C1-C2 | 1.504 |
| C2=O3 | 1.213 |
| C2-C4 | 1.520 |
| C4-C5 | 1.518 |
| C5-C6 | 1.532 |
| C6-C7 | 1.540 |
| C7-C8 | 1.528 |
| C7-C9 | 1.499 |
| C9:C10 | 1.411 |
| C10:N11 | 1.331 |
| N11:N12 | 1.342 |
| N12:C13 | 1.351 |
| C6-C14 | 1.546 |
| C14-C15 | 1.543 |
| C15-C16 | 1.511 |
| C16=O17 | 1.215 |
| C16-C18 | 1.497 |
| C18:C19 | 1.382 |
| C19:N20 | 1.338 |
| N20:N21 | 1.319 |
| N21:N22 | 1.327 |
| N22:C23 | 1.333 |
| C14-S24 | 1.834 |
| S24-C4 | 1.822 |
| C13:C9 | 1.380 |
| C23:C18 | 1.388 |
| C1-H25 | 1.090 |
| C1-H26 | 1.091 |
| C1-H27 | 1.086 |
| C4-H28 | 1.090 |
| C5-H29 | 1.089 |
| C5-H30 | 1.093 |
| C6-H31 | 1.091 |
| C7-H32 | 1.096 |
| C8-H33 | 1.091 |
| C8-H34 | 1.089 |
| C8-H35 | 1.089 |
| C10-H36 | 1.078 |
| N12-H37 | 1.003 |
| C13-H38 | 1.075 |
| C14-H39 | 1.091 |
| C15-H40 | 1.089 |
| C15-H41 | 1.091 |
| C19-H42 | 1.080 |
| C23-H43 | 1.080 |

| angle | value (degrees) |
| --- | --- |
| C1-C2-O3 | 122.5 |
| C1-C2-C4 | 116.5 |
| O3-C2-C4 | 121.0 |
| C2-C4-C5 | 114.2 |
| C2-C4-S24 | 108.6 |
| C5-C4-S24 | 104.7 |
| C4-C5-C6 | 109.0 |
| C5-C6-C7 | 111.6 |
| C5-C6-C14 | 108.3 |
| C7-C6-C14 | 112.0 |
| C6-C7-C8 | 111.0 |
| C6-C7-C9 | 111.7 |
| C8-C7-C9 | 111.1 |
| C7-C9-C10 | 127.9 |